**Reaction enthalpies from bond strengths (computed, isolated molecules, 298.15 K, bond dissociation enthalpies in kcal/mol, ±0.5 kcal/mol)**

C=CCOC(C)=N + methane (C) -> C=CCOC(=N)CC + hydrogen ([H][H]): ΔH 13.3 kcal/mol
  broken: C-H in C=CCOC(C)=N 96.3, C-H in methane (C) 104.7
  formed: C-C in C=CCOC(=N)CC 83.6, H-H in hydrogen ([H][H]) 104.1